## Enthalpies of isomers (calculated, gas phase, 298.15 K)

### C6H11ClNOP (±0.5 kcal/mol)

| isomer | relative enthalpy (kcal/mol) |
| --- | --- |
| CP(C)[C@@H]1C(=O)N[C@H]1CCl | 0.0 |
| CP(C)C[C@@](O)(C#N)CCl | 5.4 |
| CP(C)[C@@H]1NC(=O)[C@H]1CCl | 4.1 |

### C8H13NO3 (±0.2 kcal/mol)

| isomer | relative enthalpy (kcal/mol) |
| --- | --- |
| COC[C@@H]1C=CCC[C@@H]1[N+](=O)[O-] | 1.7 |
| COC[C@@H]1C=CCC[C@H]1[N+](=O)[O-] | 0.0 |

### C10H14O2Si (±0.6 kcal/mol)

| isomer | relative enthalpy (kcal/mol) |
| --- | --- |
| CC(=O)OC[SiH2]Cc1ccccc1 | 16.0 |
| C=C(C)[SiH2]OCOc1ccccc1 | 21.1 |
| COc1ccc([SiH2]CC(C)=O)cc1 | 29.6 |
| COc1ccc(C[SiH2][C@@H]2CO2)cc1 | 64.5 |
| Cc1ccc(C[SiH2]CC(=O)O)cc1 | 0.0 |